Calculated tautomeric equilibria (gas phase, 298.15 K, ±0.02 to 0.04 eV)

tautomer A	tautomer B	ΔH (A to B) (eV)	ΔG (A to B) (eV)
CC(=O)Nc1ccc2cc(F)oc2c1	C=C(O)Nc1ccc2cc(F)oc2c1	1.059	1.085
CC(=O)Nc1ccc2cc(F)oc2c1	CC(O)=Nc1ccc2cc(F)oc2c1	0.437	0.456
C#CC(N)C(=O)NCC#N	C#CC(N)=C(O)NCC#N	0.515	0.535
C#CC(N)C(=O)NCC#N	C#CC(N)C(O)=NCC#N	0.503	0.518
C#CC(N)C(=O)NCC#N	C#CC(=N)C(O)NCC#N	0.777	0.794
C#CCCOC(=S)CNC(C)=O	C#CCCOC(=S)CNC(=C)O	1.080	1.135
C#CCCOC(=S)CNC(C)=O	C#CCCOC(S)=CNC(C)=O	0.378	0.388
C#CCCOC(=S)CNC(C)=O	C#CCCOC(=S)CN=C(C)O	0.645	0.670
C#CCCOC(=S)CNC(C)=O	C#CCCOC(S)=CN=C(C)O	1.028	1.042
COC(=O)CCCOS(=O)(=O)O	COC(O)=CCCOS(=O)(=O)O	1.329	1.256
CC(=O)OC1CCN(Cc2ccccc2)C1	C=C(O)OC1CCN(Cc2ccccc2)C1	1.127	1.159
CC(=O)Nc1c[nH]c2cc(C#N)ccc12	C=C(O)Nc1c[nH]c2cc(C#N)ccc12	1.098	1.117
CC(=O)Nc1c[nH]c2cc(C#N)ccc12	CC(O)=Nc1c[nH]c2cc(C#N)ccc12	0.501	0.526
C#Cc1cccc(NC(=O)Nc2cc(F)c(C=O)nc2CC)c1	C#Cc1cccc(N=C(O)NC2=C(C=C)NC(=CO)C(F)=C2)c1	1.931	1.884
C#Cc1cccc(NC(=O)Nc2cc(F)c(C=O)nc2CC)c1	C#Cc1cccc(NC(=O)NC2=CC(F)=C(C=O)NC2=CC)c1	0.726	0.711
C#Cc1cccc(NC(=O)Nc2cc(F)c(C=O)nc2CC)c1	C#Cc1cccc(N=C(O)N=C2C=C(F)C(C=O)N=C2CC)c1	1.721	1.715
C#Cc1cccc(NC(=O)Nc2cc(F)c(C=O)nc2CC)c1	C#Cc1cccc(NC(O)=NC2=CC(F)=C(C=O)NC2=CC)c1	1.261	1.264